## Bond lengths and angles (calculated, isolated molecules, atoms numbered as in the SMILES, hydrogens last)

### O=C(Nc1ccc[nH]1)[C@@H](c1cnsn1)C(F)(F)F

bond: length (Å)
O1=C2: 1.222
C2-N3: 1.346
N3-C4: 1.398
C4:C5: 1.374
C5:C6: 1.422
C6:C7: 1.372
C7:N8: 1.372
C2-C9: 1.535
C9-C10: 1.501
C10:C11: 1.418
C11:N12: 1.321
N12:S13: 1.621
S13:N14: 1.624
C9-C15: 1.524
C15-F16: 1.338
C15-F17: 1.334
C15-F18: 1.330
N8:C4: 1.361
N14:C10: 1.325

angle: value (degrees)
O1-C2-N3: 124.9
O1-C2-C9: 119.5
N3-C2-C9: 115.6
C2-N3-C4: 125.1
N3-C4-C5: 128.6
N3-C4-N8: 122.1
C5-C4-N8: 109.2
C4-C5-C6: 106.2
C5-C6-C7: 107.7
C6-C7-N8: 108.0
C7-N8-C4: 108.9
C2-C9-C10: 115.7
C2-C9-C15: 110.6
C10-C9-C15: 110.5

### O=C(Nc1ccc2ncncc2c1)c1ccccc1

bond: length (Å)
O1=C2: 1.217
C2-N3: 1.371
N3-C4: 1.402
C4:C5: 1.422
C5:C6: 1.366
C6:C7: 1.414
C7:N8: 1.361
N8:C9: 1.310
C9:N10: 1.361
N10:C11: 1.312
C11:C12: 1.415
C12:C13: 1.414
C2-C14: 1.496
C14:C15: 1.394
C15:C16: 1.388
C16:C17: 1.392
C17:C18: 1.390
C18:C19: 1.390
C13:C4: 1.376
C19:C14: 1.395
C12:C7: 1.408

angle: value (degrees)
O1-C2-N3: 123.5
O1-C2-C14: 121.7
N3-C2-C14: 114.7
C2-N3-C4: 127.8
N3-C4-C5: 115.9
N3-C4-C13: 124.2
C5-C4-C13: 119.9
C4-C5-C6: 121.6
C5-C6-C7: 119.6
C6-C7-N8: 119.8
C6-C7-C12: 118.6
N8-C7-C12: 121.6
C7-N8-C9: 116.2
N8-C9-N10: 127.6

### O=C(NC(F)(F)c1nnc[nH]1)C1S[C@@H]2CC[C@H]2S1

bond: length (Å)
O1=C2: 1.219
C2-N3: 1.358
N3-C4: 1.432
C4-F5: 1.356
C4-F6: 1.339
C4-C7: 1.499
C7:N8: 1.306
N8:N9: 1.380
N9:C10: 1.309
C10:N11: 1.356
C2-C12: 1.524
C12-S13: 1.854
S13-C14: 1.799
C14-C15: 1.545
C15-C16: 1.565
C16-C17: 1.545
C17-S18: 1.793
N11:C7: 1.355
S18-C12: 1.851
C17-C14: 1.508

angle: value (degrees)
O1-C2-N3: 124.2
O1-C2-C12: 119.9
N3-C2-C12: 115.8
C2-N3-C4: 124.1
N3-C4-F5: 109.6
N3-C4-F6: 105.8
N3-C4-C7: 115.0
F5-C4-F6: 107.4
F5-C4-C7: 109.2
F6-C4-C7: 109.5
C4-C7-N8: 125.0
C4-C7-N11: 123.7
N8-C7-N11: 111.3
C7-N8-N9: 106.6

### C=Cc1nncs1

bond: length (Å)
C1=C2: 1.335
C2-C3: 1.455
C3:N4: 1.306
N4:N5: 1.367
N5:C6: 1.299
C6:S7: 1.717
S7:C3: 1.730

angle: value (degrees)
C1-C2-C3: 124.8
C2-C3-N4: 121.9
C2-C3-S7: 124.6
N4-C3-S7: 113.5
C3-N4-N5: 113.0
N4-N5-C6: 112.0
N5-C6-S7: 114.9
C6-S7-C3: 86.6

### CC(=O)[C@@H]1CO[C@H](c2ccccc2)C1

bond: length (Å)
C1-C2: 1.508
C2=O3: 1.210
C2-C4: 1.518
C4-C5: 1.536
C5-O6: 1.422
O6-C7: 1.416
C7-C8: 1.500
C8:C9: 1.392
C9:C10: 1.391
C10:C11: 1.390
C11:C12: 1.392
C12:C13: 1.390
C7-C14: 1.531
C14-C4: 1.545
C13:C8: 1.394

angle: value (degrees)
C1-C2-O3: 121.8
C1-C2-C4: 115.7
O3-C2-C4: 122.5
C2-C4-C5: 114.2
C2-C4-C14: 111.1
C5-C4-C14: 103.3
C4-C5-O6: 106.6
C5-O6-C7: 106.2
O6-C7-C8: 110.6
O6-C7-C14: 103.5
C8-C7-C14: 114.2
C7-C8-C9: 119.9
C7-C8-C13: 120.7
C9-C8-C13: 119.4

### CCO[C@@H](c1c[nH]nc1[Si](C)(C)CCl)N(CO)CC=O

bond: length (Å)
C1-C2: 1.516
C2-O3: 1.425
O3-C4: 1.441
C4-C5: 1.496
C5:C6: 1.376
C6:N7: 1.347
N7:N8: 1.340
N8:C9: 1.342
C9-Si10: 1.869
Si10-C11: 1.864
Si10-C12: 1.861
Si10-C13: 1.881
C13-Cl14: 1.795
C4-N15: 1.439
N15-C16: 1.443
C16-O17: 1.414
N15-C18: 1.458
C18-C19: 1.513
C19=O20: 1.208
C9:C5: 1.421

angle: value (degrees)
C1-C2-O3: 114.3
C2-O3-C4: 114.0
O3-C4-C5: 110.8
O3-C4-N15: 110.3
C5-C4-N15: 111.1
C4-C5-C6: 126.2
C4-C5-C9: 128.4
C6-C5-C9: 105.3
C5-C6-N7: 106.3
C6-N7-N8: 113.2
N7-N8-C9: 105.3
N8-C9-Si10: 116.1
N8-C9-C5: 109.9
Si10-C9-C5: 133.9